**Reaction energies, calculated (gas phase, 298.15 K, ±0.6 kcal/mol)**

| reaction | reaction enthalpy (kcal/mol) | Gibbs energy of reaction (kcal/mol) |
| --- | --- | --- |
| CSC(=O)CC1CC1 + C (methane) -> CCC1CC1 (ethylcyclopropane) + CSC=O | 9.7 | 7.9 |
| CSC(=O)CC1CO1 + C (methane) -> CCC1CO1 (ethyloxirane) + CSC=O | 8.5 | 6.7 |
| CSC(=O)CCCO + ClCl (chlorine) -> CSC(=O)CC(Cl)CO + Cl (hydrogen chloride) | -30.4 | -29.6 |